## Bond strengths of CN(C)CC=CC(=O)CC(F)(F)F (calculated, gas phase, 298.15 K, ±2 kJ/mol)

bond,radicals formed,bond dissociation enthalpy (kJ/mol)
C-N,C[N]C + [CH2]C=CC(=O)CC(F)(F)F,259
C-H,CN(C)[CH]C=CC(=O)CC(F)(F)F + [H] (hydrogen atom),295
C-N,[CH3] (methyl radical) + C[N]CC=CC(=O)CC(F)(F)F,330
C-C,CN(C)CC=C[C]=O + [CH2]C(F)(F)F,348
C-C,[CH2]C(=O)C=CCN(C)C + F[C](F)F,385
C-H,[CH2]N(C)CC=CC(=O)CC(F)(F)F + [H] (hydrogen atom),391
C-C,[CH2]N(C)C + [CH]=CC(=O)CC(F)(F)F,393
C-C,[CH]=CCN(C)C + O=[C]CC(F)(F)F,408
C-H,CN(C)CC=CC(=O)[CH]C(F)(F)F + [H] (hydrogen atom),411
C-H,CN(C)C[C]=CC(=O)CC(F)(F)F + [H] (hydrogen atom),453
C-H,CN(C)CC=[C]C(=O)CC(F)(F)F + [H] (hydrogen atom),454
C-F,CN(C)CC=CC(=O)C[C](F)F + [F] (fluorine atom),529